Reaction enthalpies from bond strengths, computed (isolated molecules, 298.15 K, bond dissociation enthalpies in kcal/mol, ±0.5 kcal/mol):

O=[N+]([O-])CCCC1CC1 + ClCl → O=[N+]([O-])CCC(Cl)C1CC1 + Cl; broken C-H in O=[N+]([O-])CCCC1CC1 97.2, Cl-Cl in ClCl 57.8; formed C-Cl in O=[N+]([O-])CCC(Cl)C1CC1 83.6, H-Cl in Cl 103.0; ΔH 155.0 - 186.6 = -31.6 kcal/mol

O=[N+]([O-])CCCCF + Cl → O=[N+]([O-])CC(Cl)CCF + [H][H]; broken C-H in O=[N+]([O-])CCCCF 99.8, Cl-H in Cl 103.0; formed C-Cl in O=[N+]([O-])CC(Cl)CCF 82.7, H-H in [H][H] 104.1; ΔH 202.8 - 186.8 = 16.0 kcal/mol

O=[N+]([O-])CCCCO + S → O=[N+]([O-])CCS + CCO; broken C-C in O=[N+]([O-])CCCCO 92.0, S-H in S 90.9; formed C-S in O=[N+]([O-])CCS 75.5, C-H in CCO 101.9; ΔH 182.9 - 177.4 = 5.5 kcal/mol